# Calculated bond dissociation enthalpies of CCC(=O)N(C)CO (isolated molecules, 298.15 K, ±0.02 eV)

bond	radicals formed	bond dissociation enthalpy (eV)
C-C	methyl radical, [CH3] + [CH2]C(=O)N(C)CO	3.766
C-C	ethyl radical, [CH2]C + CN([C]=O)CO	3.764
C-N	CC[C]=O + C[N]CO	3.991
C-N	CCC(=O)[N]CO + methyl radical, [CH3]	3.884
C-N	CCC(=O)[N]C + [CH2]O	3.979
C-O	[CH2]N(C)C(=O)CC + hydroxyl radical, [OH]	3.951
C-H	[CH2]CC(=O)N(C)CO + hydrogen atom, [H]	4.445
C-H	C[CH]C(=O)N(C)CO + hydrogen atom, [H]	4.076
C-H	[CH2]N(CO)C(=O)CC + hydrogen atom, [H]	4.012
C-H	CCC(=O)N(C)[CH]O + hydrogen atom, [H]	4.016
O-H	CCC(=O)N(C)C[O] + hydrogen atom, [H]	4.645